Computed enthalpies of isomers of C10H12O2 (isolated molecules, 298.15 K, machine-learned potential, ±0.01 eV):

| isomer | enthalpy above the lowest of these (eV) |
| --- | --- |
| C=C[C@@H](O/C=C/C#CC)[C@H]1CO1 | 0.029 |
| C=C[C@@H](O/C=C/C#CC)[C@@H]1CO1 | 0.047 |
| C=C[C@@H](O/C=C\C#CC)[C@H]1CO1 | 0.000 |
| C=C[C@@H](O/C=C\C#CC)[C@@H]1CO1 | 0.006 |